Enthalpies of isomers (computed, isolated molecules, 298.15 K)

C7H7ClF6O2 (±0.3 kcal/mol):

isomer	ΔH relative to the lowest isomer listed (kcal/mol)
FC(F)(F)O[C@H]1CCC[C@@]1(Cl)OC(F)(F)F	0.0
FC(F)(F)O[C@H]1CCC[C@]1(Cl)OC(F)(F)F	0.6

C12H14N8O3 (±1 kcal/mol):

isomer	ΔH relative to the lowest isomer listed (kcal/mol)
O=C(Oc1c[nH]nn1)c1nnc(C(=O)[C@]23CCNC[C@H]2CN3)[nH]1	0.0
CN(CC(=O)O)[C@H](OC#Cc1nc[nH]n1)c1ccnnc1NN	38.8
NN/C(=C\c1n[nH]nc1[N+](=O)[O-])CO[C@H]1Cc2ccnnc2C1	85.5

C13H20N4O2 (±0.3 kcal/mol):

isomer	ΔH relative to the lowest isomer listed (kcal/mol)
CCOc1ccc([C@H](C)NC(=O)[C@H]2CCNC2)nn1	0.0
CCOc1ccc([C@H](C)NC(=O)[C@@H]2CCNC2)nn1	1.0